Calculated heats of reaction (isolated molecules, 298.15 K, ±0.6 kcal/mol):

reaction: reaction enthalpy (kcal/mol) | ΔG (kcal/mol)
- NC(=O)NC(F)(F)F + O (water) -> N (ammonia) + O=C(O)NC(F)(F)F: 1.8 | 1.5
- NC(=O)NC(F)(F)F + O (water) -> NC(=O)O + NC(F)(F)F: -4.2 | -5.6
- O=CN1CCC(CO)C1 -> C=C1CCN(C=O)C1 + O (water): 8.4 | -2.9
- O=CN1CCC(CO)C1 + ClCl (chlorine) -> O=CN1CC(CO)CC1Cl + Cl (hydrogen chloride): -33.0 | -32.6
- O=CN1CCC(CO)C1 + OO (hydrogen peroxide) -> O=C(O)N1CCC(CO)C1 + O (water): -83.3 | -82.3
- O=CN1CCC(CO)C1 + C (methane) -> CC1CCN(C=O)C1 + CO (methanol): 5.6 | 3.4
- O=CN1CCC(CO)C1 + ClCl (chlorine) -> O=CN1CCC(Cl)(CO)C1 + Cl (hydrogen chloride): -32.8 | -31.7
- O=CN1CCC(CO)C1 -> O=CC1CCN(C=O)C1 + [H][H] (hydrogen): 17.9 | 9.1
- NC1CCC(=O)N1 + ClCl (chlorine) -> NC1NC(=O)CC1Cl + Cl (hydrogen chloride): -28.9 | -28.2
- NC1CCC(=O)N1 + ClCl (chlorine) -> NC1CC(Cl)C(=O)N1 + Cl (hydrogen chloride): -27.1 | -26.4
- CCCSC(C)=O + C (methane) -> CC (ethane) + CCCSC=O: 10.0 | 9.9
- CCCSC(C)=O + OO (hydrogen peroxide) -> CCCS(=O)C(C)=O + O (water): -41.4 | -40.1
- CCCSC(C)=O + ClCl (chlorine) -> CCCSC(=O)CCl + Cl (hydrogen chloride): -23.0 | -22.1